**Vibrations, computed (isolated molecules, harmonic)**

**Nc1nc(NCC[C@@H]2CCC[C@H]3OCNC[C@H]23)n[nH]1, C12H22N6O**

Harmonic vibrations (cm^-1): 26, 33, 45, 93, 96, 132, 160, 187, 215, 241, 247, 251, 277, 293, 316, 328, 359, 382, 397, 410, 429, 447, 462, 484, 497, 542, 582, 603, 648, 657, 705, 740, 764, 780, 799, 814, 846, 872, 891, 902, 940, 954, 986, 994, 1012, 1027, 1060, 1064, 1073, 1080, 1085, 1100, 1114, 1117, 1127, 1149, 1158, 1170, 1176, 1179, 1226, 1234, 1247, 1257, 1282, 1291, 1303, 1316, 1324, 1331, 1338, 1347, 1363, 1373, 1376, 1379, 1388, 1398, 1410, 1417, 1424, 1446, 1472, 1483, 1489, 1495, 1497, 1506, 1507, 1517, 1526, 1564, 1613, 1639, 1675, 2893, 2958, 2978, 2991, 3019, 3025, 3027, 3027, 3036, 3042, 3068, 3068, 3080, 3082, 3092, 3108, 3109, 3527, 3570, 3644, 3672, 3697
Zero-point energy: 949 kJ/mol
Entropy at 298.15 K (vibrations below 60 cm^-1 counted as 60): 551.9 J/(mol K)
Rotational constants (GHz): 0.611, 0.208, 0.178

**c1ccc(O[C@@H]2N[C@H]2C2CCC2)cc1, C12H15NO**

Harmonic vibrations (cm^-1): 37, 52, 63, 114, 124, 166, 230, 257, 260, 365, 415, 421, 516, 542, 566, 598, 625, 665, 705, 758, 767, 790, 816, 837, 842, 902, 910, 914, 941, 957, 970, 982, 998, 1013, 1020, 1035, 1047, 1075, 1103, 1120, 1138, 1145, 1170, 1178, 1194, 1210, 1240, 1260, 1261, 1265, 1269, 1278, 1285, 1295, 1327, 1359, 1360, 1389, 1481, 1489, 1491, 1494, 1518, 1533, 1639, 1652, 3054, 3061, 3064, 3068, 3116, 3123, 3135, 3141, 3146, 3184, 3191, 3204, 3209, 3214, 3511
Zero-point energy: 651 kJ/mol
Entropy at 298.15 K (vibrations below 60 cm^-1 counted as 60): 461.1 J/(mol K)
Rotational constants (GHz): 2.502, 0.280, 0.265